Calculated conformers (isolated molecules, atoms numbered as in the SMILES, hydrogens last, machine-learned potential, ±0.1 kcal/mol):

C=C(C)C[P@H]c1ccc(C(F)(F)F)cc1

{"conformer": "1", "shape": "C1-C2-C4-P5 102°; C2-C4-P5-C6 -80°; C4-P5-C6-C7 94°; C8-C9-C10-F11 -91°", "relative_energy_kcal_per_mol": 0.00}
{"conformer": "2", "shape": "C1-C2-C4-P5 82°; C2-C4-P5-C6 45°; C4-P5-C6-C7 -89°; C8-C9-C10-F11 31°", "relative_energy_kcal_per_mol": 0.34}
{"conformer": "3", "shape": "C1-C2-C4-P5 -103°; C2-C4-P5-C6 174°; C4-P5-C6-C7 99°; C8-C9-C10-F11 -157°", "relative_energy_kcal_per_mol": 0.75}
{"conformer": "4", "shape": "C1-C2-C4-P5 99°; C2-C4-P5-C6 167°; C4-P5-C6-C7 -96°; C8-C9-C10-F11 85°", "relative_energy_kcal_per_mol": 1.54}

COC(CCCl)(OC)c1ccc([N+](=O)[O-])cc1

{"conformer": "1", "shape": "C1-O2-C3-C4 -57°; O2-C3-C4-C5 -56°; C3-C4-C5-Cl6 177°; O2-C3-O7-C8 58°; O2-C3-C9-C10 -168°", "relative_energy_kcal_per_mol": 0.00}
{"conformer": "2", "shape": "C1-O2-C3-C4 -58°; O2-C3-C4-C5 -53°; C3-C4-C5-Cl6 -84°; O2-C3-O7-C8 57°; O2-C3-C9-C10 13°", "relative_energy_kcal_per_mol": 1.33}
{"conformer": "3", "shape": "C1-O2-C3-C4 -171°; O2-C3-C4-C5 -64°; C3-C4-C5-Cl6 -88°; O2-C3-O7-C8 -62°; O2-C3-C9-C10 -159°", "relative_energy_kcal_per_mol": 2.64}
{"conformer": "4", "shape": "C1-O2-C3-C4 -56°; O2-C3-C4-C5 93°; C3-C4-C5-Cl6 -176°; O2-C3-O7-C8 54°; O2-C3-C9-C10 21°", "relative_energy_kcal_per_mol": 2.85}

CN(C)COC(=O)[C@H](N)C(F)(F)F

{"conformer": "1", "shape": "C1-N2-C4-O5 65°; N2-C4-O5-C6 167°; C4-O5-C6-O7 4°; O5-C6-C8-N9 -154°; C6-C8-N9-H23 -44°", "relative_energy_kcal_per_mol": 0.00}
{"conformer": "2", "shape": "C1-N2-C4-O5 -65°; N2-C4-O5-C6 178°; C4-O5-C6-O7 3°; O5-C6-C8-N9 -150°; C6-C8-N9-H23 -167°", "relative_energy_kcal_per_mol": 0.01}
{"conformer": "3", "shape": "C1-N2-C4-O5 -70°; N2-C4-O5-C6 98°; C4-O5-C6-O7 6°; O5-C6-C8-N9 -152°; C6-C8-N9-H23 -39°", "relative_energy_kcal_per_mol": 0.04}
{"conformer": "4", "shape": "C1-N2-C4-O5 65°; N2-C4-O5-C6 168°; C4-O5-C6-O7 5°; O5-C6-C8-N9 -154°; C6-C8-N9-H23 78°", "relative_energy_kcal_per_mol": 0.81}
{"conformer": "5", "shape": "C1-N2-C4-O5 66°; N2-C4-O5-C6 -164°; C4-O5-C6-O7 -3°; O5-C6-C8-N9 64°; C6-C8-N9-H23 68°", "relative_energy_kcal_per_mol": 1.86}